Conformers, calculated (gas phase, atoms numbered as in the SMILES, hydrogens last, ±0.1 kcal/mol)

O=C(O)CC=C=CCc1ccc(Cl)cc1:

conformer: shape | energy above the lowest (kcal/mol)
1: O1-C2-O3-H16 3°; O1-C2-C4-C5 -30°; C2-C4-C5-C6 -116°; C6-C7-C8-C9 -17°; C7-C8-C9-C10 88° | 0.00
2: O1-C2-O3-H16 0°; O1-C2-C4-C5 6°; C2-C4-C5-C6 127°; C6-C7-C8-C9 115°; C7-C8-C9-C10 -83° | 1.69
3: O1-C2-O3-H16 0°; O1-C2-C4-C5 13°; C2-C4-C5-C6 132°; C6-C7-C8-C9 -119°; C7-C8-C9-C10 -104° | 1.76
4: O1-C2-O3-H16 0°; O1-C2-C4-C5 10°; C2-C4-C5-C6 130°; C6-C7-C8-C9 118°; C7-C8-C9-C10 112° | 1.78
5: O1-C2-O3-H16 0°; O1-C2-C4-C5 -9°; C2-C4-C5-C6 111°; C6-C7-C8-C9 71°; C7-C8-C9-C10 96° | 1.84

O=C(O)CCC=C=CB(O)O:

1: O1-C2-O3-H12 -3°; O1-C2-C4-C5 101°; C2-C4-C5-C6 -54°; C4-C5-C6-C7 103°; C7-C8-B9-O10 177°; hydrogen bond O11-H···O1 1.98 Å | 0.00
2: O1-C2-O3-H12 -4°; O1-C2-C4-C5 101°; C2-C4-C5-C6 -52°; C4-C5-C6-C7 104°; C7-C8-B9-O10 171°; hydrogen bond O11-H···O1 2.02 Å | 2.33
3: O1-C2-O3-H12 -1°; O1-C2-C4-C5 -11°; C2-C4-C5-C6 -65°; C4-C5-C6-C7 -112°; C7-C8-B9-O10 -176° | 2.42

O=C(O)CCC=C=CC1CC1:

1: O1-C2-O3-H12 -1°; O1-C2-C4-C5 26°; C2-C4-C5-C6 66°; C4-C5-C6-C7 -6°; C7-C8-C9-C10 144° | 0.00
2: O1-C2-O3-H12 1°; O1-C2-C4-C5 23°; C2-C4-C5-C6 71°; C4-C5-C6-C7 -3°; C7-C8-C9-C10 -141° | 0.78
3: O1-C2-O3-H12 0°; O1-C2-C4-C5 -1°; C2-C4-C5-C6 180°; C4-C5-C6-C7 1°; C7-C8-C9-C10 144° | 0.97
4: O1-C2-O3-H12 0°; O1-C2-C4-C5 2°; C2-C4-C5-C6 -178°; C4-C5-C6-C7 -116°; C7-C8-C9-C10 -145° | 1.71
5: O1-C2-O3-H12 0°; O1-C2-C4-C5 2°; C2-C4-C5-C6 177°; C4-C5-C6-C7 118°; C7-C8-C9-C10 -8° | 1.92